# Computed isomers (isolated molecules, 298.15 K, ±0.3 kcal/mol)

## C11H19NO2

isomer: ΔH relative to the lowest isomer listed (kcal/mol)
CC(=O)[C@H]1CCCC[C@@H]2NCO[C@@H]2C1: 0.0
CC(=O)[C@H]1CCCC[C@@H]2NCO[C@H]2C1: 0.5
CC(=O)[C@H]1CCCC[C@H]2NCO[C@@H]2C1: 0.8
CC(=O)[C@H]1CCCC[C@H]2NCO[C@H]2C1: 3.2

## C16H22O5

CO[C@H]1CCC[C@@H]1COc1ccc(CCO)c(C(=O)O)c1: 0.0
CO[C@H]1CCC[C@H]1COc1ccc(CCO)c(C(=O)O)c1: 0.5

## C16H18F3N3OS

FC(F)(F)O[C@H]1NC[C@H]1/C=C\c1ccnc2c1C[C@H]1CCN[C@H]1S2: 0.0
FC(F)(F)O[C@H]1NC[C@H]1/C=C\c1ccnc2c1C[C@@H]1CCN[C@H]1S2: 1.1
FC(F)(F)O[C@H]1NC[C@H]1/C=C/c1ccnc2c1C[C@@H]1CCN[C@H]1S2: 1.1
FC(F)(F)O[C@H]1NC[C@H]1/C=C\c1ccnc2c1C[C@H]1CCN[C@@H]1S2: 2.2

## C10H20NO2P

COC(=O)[C@H]1CNCCC[C@@H]1P(C)C: 0.0
COC(=O)[C@H]1CNCCC[C@H]1P(C)C: 0.5

## C6H12O4S

CO[C@H]1C[C@H](S(C)(=O)=O)CO1: 0.0
CO[C@H]1C[C@@H](S(C)(=O)=O)CO1: 0.5

## C12H12F3NO

C=C(C)/C(Cc1ccc(C(F)(F)F)cc1)=N/O: 0.0
C=C(C)/C(Cc1ccc(C(F)(F)F)cc1)=N\O: 3.2